## Deprotonation enthalpies of CCCC#CCCN, computed (isolated molecules, 298.15 K, ±0.5 kcal/mol)

| ion formed | atom | deprotonation enthalpy (kcal/mol) |
| --- | --- | --- |
| CCCC#CCC[NH-] | N | 393.1 |